Conformers of CC[C@H]1CC[C@H](C(N)=O)[C@@H](C(=O)O)C1 (computed, isolated molecules, atoms numbered as in the SMILES, hydrogens last, ±0.4 kJ/mol)

| conformer | shape | relative energy (kJ/mol) |
| --- | --- | --- |
| 1 | C1-C2-C3-C4 63°; C5-C6-C7-N8 134°; C6-C7-N8-H26 170°; C6-C10-C11-O12 23°; C10-C11-O13-H29 -177°; C2 on C3 equatorial; C7 on C6 equatorial; C11 on C10 equatorial | 0.00 |
| 2 | C1-C2-C3-C4 173°; C5-C6-C7-N8 134°; C6-C7-N8-H26 24°; C6-C10-C11-O12 23°; C10-C11-O13-H29 -177°; C2 on C3 equatorial; C7 on C6 equatorial; C11 on C10 equatorial | 0.00 |
| 3 | C1-C2-C3-C4 -62°; C5-C6-C7-N8 138°; C6-C7-N8-H26 22°; C6-C10-C11-O12 25°; C10-C11-O13-H29 -177°; C2 on C3 equatorial; C7 on C6 equatorial; C11 on C10 equatorial; hydrogen bond N8-H···O12 2.30 Å | 3.54 |
| 4 | C1-C2-C3-C4 174°; C5-C6-C7-N8 91°; C6-C7-N8-H26 175°; C6-C10-C11-O12 -167°; C10-C11-O13-H29 180°; C2 on C3 equatorial; C7 on C6 equatorial; C11 on C10 equatorial | 9.08 |